**Calculated geometry and vibrations (gas phase, Å, at the energy minimum)**

C#Cc1nccc(OC)c1NC(=O)c1nnon1, C10H7N5O3

25
C#Cc1nccc(OC)c1NC(=O)c1nnon1
C -1.0024 -1.1755 3.5493
C -0.5909 -1.4747 2.4551
C -0.1292 -1.7542 1.1258
N 0.2449 -3.0113 0.8446
C 0.6699 -3.2397 -0.3931
C 0.7101 -2.2861 -1.4059
C 0.2836 -0.9941 -1.1202
O 0.1821 0.0036 -2.0058
C 0.6995 -0.2280 -3.3080
C -0.1094 -0.7143 0.1957
N -0.5180 0.5793 0.5665
C 0.2980 1.6642 0.4280
O 1.3865 1.6751 -0.0928
C -0.3149 2.8986 1.0077
N -1.4995 2.9063 1.7167
N -1.7171 4.0870 2.0759
O -0.6690 4.8733 1.5992
N 0.2011 4.0880 0.9298
H -1.3536 -0.9419 4.5241
H 0.9912 -4.2515 -0.6026
H 1.0453 -2.5656 -2.3917
H 0.1461 -1.0197 -3.8139
H 0.5733 0.7061 -3.8424
H 1.7575 -0.4841 -3.2597
H -1.2850 0.6590 1.2177

Frequencies (harmonic, cm-1): 34, 42, 57, 67, 85, 115, 141, 156, 189, 217, 248, 258, 299, 320, 346, 402, 433, 464, 511, 532, 547, 556, 619, 642, 649, 656, 672, 680, 688, 724, 775, 795, 834, 855, 895, 953, 964, 980, 1048, 1073, 1111, 1120, 1181, 1206, 1214, 1262, 1282, 1293, 1314, 1345, 1433, 1460, 1477, 1508, 1514, 1519, 1546, 1592, 1620, 1636, 1787, 2168, 3035, 3111, 3174, 3181, 3230, 3458, 3581
Zero-point energy: 448 kJ/mol
Entropy at 298.15 K (vibrations below 60 cm^-1 counted as 60): 530.2 J/(mol K)
Rotational constants (GHz): 0.710, 0.293, 0.220

C#Cc1nccc(S)c1C(F)F, C8H5F2NS

17
C#Cc1nccc(S)c1C(F)F
C -1.5417 -1.0470 -2.8689
C -0.9751 -0.4160 -2.0116
C -0.3022 0.3411 -0.9904
N -0.0239 1.6111 -1.3091
C 0.5973 2.3374 -0.3816
C 0.9601 1.8577 0.8653
C 0.6735 0.5345 1.1988
S 1.1856 0.0319 2.7966
C 0.0210 -0.2517 0.2399
C -0.3389 -1.6862 0.4744
F -1.1628 -1.8074 1.5547
F 0.7727 -2.4231 0.7584
H -2.0414 -1.5887 -3.6334
H 0.8163 3.3621 -0.6516
H 1.4615 2.5030 1.5730
H 0.7318 -1.2214 2.7652
H -0.8337 -2.1371 -0.3797

Frequencies (harmonic, cm-1): 61, 74, 135, 143, 168, 189, 200, 308, 309, 312, 425, 428, 494, 554, 574, 611, 617, 654, 670, 702, 799, 851, 855, 898, 972, 995, 1078, 1085, 1123, 1201, 1230, 1267, 1296, 1386, 1393, 1460, 1485, 1594, 1608, 2171, 2753, 3151, 3181, 3200, 3460
Zero-point energy: 288 kJ/mol
Entropy at 298.15 K (vibrations below 60 cm^-1 counted as 60): 436.0 J/(mol K)
Rotational constants (GHz): 1.083, 0.792, 0.498

C#Cc1nccc(SC)c1OCC, C10H11NOS

24
C#Cc1nccc(SC)c1OCC
C 3.3264 -0.8705 1.8886
C 2.4168 -1.0749 1.1232
C 1.3292 -1.2955 0.2150
N 1.1507 -2.5428 -0.2516
C 0.1464 -2.7287 -1.1017
C -0.7162 -1.7264 -1.5354
C -0.5365 -0.4348 -1.0504
S -1.4979 0.9652 -1.4648
C -2.7562 0.2304 -2.5166
C 0.5123 -0.2233 -0.1487
O 0.7399 1.0365 0.3178
C 0.1907 1.2704 1.6260
C 0.5317 2.6865 2.0085
H 4.1345 -0.7048 2.5565
H 0.0175 -3.7396 -1.4666
H -1.5032 -1.9673 -2.2336
H -3.4233 1.0458 -2.7846
H -3.3218 -0.5304 -1.9838
H -2.3228 -0.1839 -3.4238
H -0.8905 1.1168 1.5840
H 0.6238 0.5531 2.3255
H 0.1103 3.3854 1.2888
H 0.1271 2.9128 2.9938
H 1.6111 2.8200 2.0338

Frequencies (harmonic, cm-1): 41, 58, 79, 101, 121, 140, 176, 196, 246, 248, 270, 300, 315, 388, 406, 437, 507, 580, 590, 604, 641, 660, 674, 744, 792, 824, 829, 835, 887, 927, 976, 977, 992, 1071, 1117, 1144, 1184, 1197, 1258, 1265, 1290, 1310, 1360, 1399, 1425, 1449, 1479, 1481, 1491, 1495, 1509, 1526, 1588, 1599, 2170, 3027, 3047, 3051, 3076, 3133, 3139, 3140, 3149, 3176, 3216, 3464
Zero-point energy: 490 kJ/mol
Entropy at 298.15 K (vibrations below 60 cm^-1 counted as 60): 485.1 J/(mol K)
Rotational constants (GHz): 0.927, 0.624, 0.386

C#Cc1nccc2[nH]cc(B(O)O)c12, C9H7BN2O2

21
C#Cc1nccc2[nH]cc(B(O)O)c12
C 1.0622 -2.3719 2.2730
C 1.1554 -1.4117 1.5458
C 1.3223 -0.2681 0.6918
N 2.5476 0.2623 0.7001
C 2.7943 1.3306 -0.0740
C 1.8605 1.9343 -0.8963
C 0.5917 1.3687 -0.8915
N -0.5364 1.7179 -1.5809
C -1.5475 0.8570 -1.2442
C -1.1204 -0.0772 -0.3320
B -2.1089 -1.1582 0.1917
O -3.3819 -1.0938 -0.3092
O -1.8310 -2.1424 1.0839
C 0.2729 0.2456 -0.0951
H 0.9846 -3.2162 2.9130
H 3.8035 1.7159 -0.0251
H 2.1156 2.7922 -1.5013
H -0.6106 2.4808 -2.2271
H -2.5266 0.9598 -1.6798
H -3.9271 -1.7907 0.0611
H -0.9202 -2.1349 1.3962

Frequencies (harmonic, cm-1): 47, 66, 147, 166, 172, 223, 267, 301, 335, 364, 449, 466, 509, 528, 530, 561, 583, 614, 625, 631, 655, 669, 676, 699, 708, 800, 827, 863, 874, 967, 996, 1035, 1050, 1087, 1102, 1128, 1214, 1253, 1283, 1312, 1342, 1401, 1424, 1454, 1460, 1478, 1563, 1598, 1655, 2160, 3183, 3206, 3264, 3455, 3680, 3760, 3862
Zero-point energy: 399 kJ/mol
Entropy at 298.15 K (vibrations below 60 cm^-1 counted as 60): 441.0 J/(mol K)
Rotational constants (GHz): 1.019, 0.669, 0.404